Relaxed molecules: computed positions (Å); atoms in the order of the SMILES, hydrogens last

C[S@](=O)C[C@@H](F)C(N)=O

Bonds of each atom but hydrogen, with their lengths:
C1: S2 1.794, H10 1.088, H11 1.089, H12 1.088
S2: C1 1.794, O3 1.481, C4 1.814
O3: S2 1.481
C4: S2 1.814, C5 1.509, H13 1.089, H14 1.090
C5: C4 1.509, F6 1.393, C7 1.523, H15 1.091
F6: C5 1.393
C7: C5 1.523, N8 1.347, O9 1.216
N8: C7 1.347, H16 1.002, H17 1.003
O9: C7 1.216

Angles: C1–S2–O3 107°, C1–S2–C4 95°, O3–S2–C4 106°, S2–C4–C5 109°, C4–C5–F6 110°, C4–C5–C7 111°, F6–C5–C7 110°, C5–C7–N8 115°, C5–C7–O9 120°, N8–C7–O9 125°

C5 [C@@H]: H15, F6, C7 clockwise seen from C4

atom x y z
C1 2.839 0.956 -0.412
S2 1.243 1.553 0.149
O3 1.294 1.606 1.628
C4 0.345 0.029 -0.253
C5 -1.010 0.067 0.409
F6 -1.786 1.069 -0.169
C7 -1.708 -1.281 0.287
N8 -2.951 -1.238 -0.231
O9 -1.144 -2.294 0.652
H10 3.108 0.080 0.175
H11 2.789 0.721 -1.474
H12 3.555 1.757 -0.242
H13 0.901 -0.816 0.150
H14 0.251 -0.055 -1.336
H15 -0.897 0.307 1.467
H16 -3.364 -0.366 -0.500
H17 -3.469 -2.094 -0.301

O=C1[C@H](B(O)O)CC[C@@H]1C(F)(F)F

Bonds of each atom but hydrogen, with their lengths:
O1: C2 1.209
C2: O1 1.209, C3 1.508, C9 1.531
C3: C2 1.508, B4 1.596, C7 1.532, H14 1.094
B4: C3 1.596, O5 1.359, O6 1.353
O5: B4 1.359, H15 0.960
O6: B4 1.353, H16 0.965
C7: C3 1.532, C8 1.533, H17 1.086, H18 1.091
C8: C7 1.533, C9 1.529, H19 1.086, H20 1.092
C9: C2 1.531, C8 1.529, C10 1.507, H21 1.094
C10: C9 1.507, F11 1.338, F12 1.342, F13 1.331
F11: C10 1.338
F12: C10 1.342
F13: C10 1.331

Angles: O1–C2–C3 126°, O1–C2–C9 126°, C3–C2–C9 109°, C2–C3–B4 109°, C2–C3–C7 105°, B4–C3–C7 117°, C3–B4–O5 118°, C3–B4–O6 121°, O5–B4–O6 120°, C3–C7–C8 104°, C7–C8–C9 103°, C2–C9–C8 103°, C2–C9–C10 114°, C8–C9–C10 115°, C9–C10–F11 111°, C9–C10–F12 111°, C9–C10–F13 112°, F11–C10–F12 107°, F11–C10–F13 108°, F12–C10–F13 107°

C3 [C@H]: H14, B4, C7 anticlockwise seen from C2

atom x y z
O1 -2.185 0.050 0.383
C2 -1.083 -0.269 0.001
C3 -0.049 -1.006 0.815
B4 0.228 -0.193 2.160
O5 1.499 -0.158 2.639
O6 -0.773 0.424 2.830
C7 1.144 -1.204 -0.126
C8 1.029 -0.040 -1.117
C9 -0.476 0.072 -1.362
C10 -0.927 1.403 -1.906
F11 -0.710 2.390 -1.029
F12 -0.247 1.711 -3.021
F13 -2.221 1.411 -2.216
H14 -0.498 -1.945 1.151
H15 1.553 0.335 3.461
H16 -1.607 0.382 2.346
H17 2.094 -1.201 0.400
H18 1.055 -2.151 -0.661
H19 1.592 -0.194 -2.033
H20 1.385 0.880 -0.649
H21 -0.804 -0.696 -2.068

Cc1ccc(CSC[SiH3])cc1

Bonds of each atom but hydrogen, with their lengths:
C1: C2 1.503, H12 1.088, H13 1.088, H14 1.090
C2: C1 1.503, C3 1.398, C11 1.391
C3: C2 1.398, C4 1.386, H15 1.082
C4: C3 1.386, C5 1.396, H16 1.083
C5: C4 1.396, C6 1.498, C10 1.391
C6: C5 1.498, S7 1.818, H17 1.090, H18 1.091
S7: C6 1.818, C8 1.799
C8: S7 1.799, Si9 1.875, H19 1.092, H20 1.093
Si9: C8 1.875, H21 1.475, H22 1.475, H23 1.475
C10: C5 1.391, C11 1.393, H24 1.083
C11: C2 1.391, C10 1.393, H25 1.082

Angles: C1–C2–C3 121°, C1–C2–C11 121°, C3–C2–C11 118°, C2–C3–C4 121°, C3–C4–C5 121°, C4–C5–C6 121°, C4–C5–C10 118°, C6–C5–C10 121°, C5–C6–S7 113°, C6–S7–C8 100°, S7–C8–Si9 110°, C5–C10–C11 121°, C2–C11–C10 121°

atom x y z
C1 -2.990 -0.590 -2.564
C2 -1.750 -0.097 -1.873
C3 -0.488 -0.569 -2.245
C4 0.662 -0.095 -1.633
C5 0.589 0.875 -0.632
C6 1.829 1.378 0.042
S7 2.600 0.156 1.145
C8 1.245 -0.153 2.287
Si9 1.770 -1.403 3.582
C10 -0.666 1.341 -0.253
C11 -1.821 0.859 -0.865
H12 -2.880 -1.627 -2.874
H13 -3.858 -0.517 -1.912
H14 -3.194 0.001 -3.457
H15 -0.410 -1.318 -3.022
H16 1.629 -0.486 -1.924
H17 1.619 2.283 0.612
H18 2.606 1.609 -0.688
H19 0.951 0.776 2.780
H20 0.381 -0.538 1.739
H21 2.890 -0.870 4.380
H22 2.190 -2.658 2.931
H23 0.625 -1.674 4.472
H24 -0.744 2.087 0.528
H25 -2.787 1.232 -0.550

N#Cc1ccc(C[C@H](CO)c2ccccc2)cc1

Bonds of each atom but hydrogen, with their lengths:
N1: C2 1.158
C2: N1 1.158, C3 1.435
C3: C2 1.435, C4 1.396, C18 1.395
C4: C3 1.396, C5 1.386, H19 1.081
C5: C4 1.386, C6 1.396, H20 1.083
C6: C5 1.396, C7 1.502, C17 1.395
C7: C6 1.502, C8 1.539, H21 1.092, H22 1.091
C8: C7 1.539, C9 1.525, C11 1.511, H23 1.094
C9: C8 1.525, O10 1.414, H24 1.096, H25 1.090
O10: C9 1.414, H26 0.962
C11: C8 1.511, C12 1.393, C16 1.396
C12: C11 1.393, C13 1.391, H27 1.082
C13: C12 1.391, C14 1.389, H28 1.081
C14: C13 1.389, C15 1.393, H29 1.081
C15: C14 1.393, C16 1.390, H30 1.081
C16: C11 1.396, C15 1.390, H31 1.083
C17: C6 1.395, C18 1.387, H32 1.082
C18: C3 1.395, C17 1.387, H33 1.080

Angles: N1–C2–C3 180°, C2–C3–C4 120°, C2–C3–C18 120°, C4–C3–C18 120°, C3–C4–C5 120°, C4–C5–C6 121°, C5–C6–C7 120°, C5–C6–C17 119°, C7–C6–C17 121°, C6–C7–C8 112°, C7–C8–C9 110°, C7–C8–C11 112°, C9–C8–C11 111°, C8–C9–O10 113°, C8–C11–C12 121°, C8–C11–C16 121°, C12–C11–C16 118°, C11–C12–C13 121°, C12–C13–C14 120°, C13–C14–C15 120°, C14–C15–C16 120°, C11–C16–C15 121°, C6–C17–C18 121°, C3–C18–C17 120°

C8 [C@H]: H23, C9, C11 anticlockwise seen from C7

atom x y z
N1 4.862 -2.223 2.910
C2 3.945 -2.078 2.218
C3 2.809 -1.899 1.360
C4 1.671 -2.688 1.535
C5 0.579 -2.508 0.701
C6 0.598 -1.549 -0.313
C7 -0.617 -1.325 -1.168
C8 -1.630 -0.385 -0.491
C9 -2.895 -0.284 -1.336
O10 -3.890 0.518 -0.731
C11 -1.033 0.977 -0.225
C12 -0.814 1.413 1.080
C13 -0.244 2.657 1.332
C14 0.113 3.487 0.277
C15 -0.105 3.065 -1.032
C16 -0.674 1.821 -1.278
C17 1.743 -0.770 -0.477
C18 2.844 -0.937 0.350
H19 1.653 -3.435 2.316
H20 -0.302 -3.123 0.836
H21 -1.106 -2.280 -1.372
H22 -0.319 -0.900 -2.128
H23 -1.912 -0.820 0.472
H24 -2.646 0.089 -2.336
H25 -3.337 -1.273 -1.454
H26 -3.510 1.388 -0.577
H27 -1.089 0.769 1.905
H28 -0.080 2.976 2.352
H29 0.555 4.455 0.469
H30 0.167 3.706 -1.859
H31 -0.832 1.506 -2.302
H32 1.769 -0.017 -1.253
H33 3.728 -0.330 0.220